**Calculated reaction enthalpies from bond strengths (gas phase, 298.15 K, bond dissociation enthalpies in kJ/mol, ±2 kJ/mol)**

C=CC(CN)Cc1ccc([N+](=O)[O-])cc1 + O → NO + C=CC(C)Cc1ccc([N+](=O)[O-])cc1; broken N-C in C=CC(CN)Cc1ccc([N+](=O)[O-])cc1 362, O-H in O 496; formed N-O in NO 266, C-H in C=CC(C)Cc1ccc([N+](=O)[O-])cc1 427; ΔH 858 - 693 = 165 kJ/mol

C=CCC(C)CN + ClCl → C=CCC(C)Cl + NCCl; broken C-C in C=CCC(C)CN 340, Cl-Cl in ClCl 242; formed C-Cl in C=CCC(C)Cl 358, C-Cl in NCCl 343; ΔH 582 - 701 = -119 kJ/mol